Calculated conformers (gas phase, atoms numbered as in the SMILES, hydrogens last, ±0.004 eV)

**C=C[C@H](S/C=C\C(C)=O)P(C)C**

conformer,shape,ΔE (eV)
1,C1-C2-C3-S4 -121°; C2-C3-S4-C5 66°; C3-S4-C5-C6 176°; C5-C6-C7-C8 1°; C2-C3-P10-C11 -166°,0.000
2,C1-C2-C3-S4 -129°; C2-C3-S4-C5 58°; C3-S4-C5-C6 178°; C5-C6-C7-C8 1°; C2-C3-P10-C11 -60°,0.018
3,C1-C2-C3-S4 -121°; C2-C3-S4-C5 64°; C3-S4-C5-C6 176°; C5-C6-C7-C8 0°; C2-C3-P10-C11 72°,0.036
4,C1-C2-C3-S4 -132°; C2-C3-S4-C5 172°; C3-S4-C5-C6 -179°; C5-C6-C7-C8 0°; C2-C3-P10-C11 -59°,0.052

**N#Cc1ccc([C@H]2C(=O)NC(=O)[C@H]2O)cc1**

conformer,shape,ΔE (eV)
1,C5-C6-C7-C8 105°; C11-C13-O14-H22 -35°,0.000
2,C5-C6-C7-C8 146°; C11-C13-O14-H22 -33°,0.007
3,C5-C6-C7-C8 138°; C11-C13-O14-H22 -57°,0.025
4,C5-C6-C7-C8 144°; C11-C13-O14-H22 173°,0.076

**O=Cc1nc2c(o1)C[C@](C=O)(OC(F)(F)F)CC2**

conformer,shape,ΔE (eV)
1,O1-C2-C3-N4 -179°; C8-C9-C10-O11 19°; C8-C9-O12-C13 54°; C9-O12-C13-F14 -77°,0.000
2,O1-C2-C3-N4 -179°; C8-C9-C10-O11 103°; C8-C9-O12-C13 -175°; C9-O12-C13-F14 80°,0.040
3,O1-C2-C3-N4 -179°; C8-C9-C10-O11 15°; C8-C9-O12-C13 -88°; C9-O12-C13-F14 47°,0.066
4,O1-C2-C3-N4 -179°; C8-C9-C10-O11 15°; C8-C9-O12-C13 -41°; C9-O12-C13-F14 76°,0.091
5,O1-C2-C3-N4 -1°; C8-C9-C10-O11 19°; C8-C9-O12-C13 54°; C9-O12-C13-F14 -78°,0.093

**CP(C)COCCN**

conformer,shape,ΔE (eV)
1,C1-P2-C4-O5 -50°; P2-C4-O5-C6 -179°; C4-O5-C6-C7 -175°; O5-C6-C7-N8 65°; C6-C7-N8-H21 -60°,0.000
2,C1-P2-C4-O5 50°; P2-C4-O5-C6 175°; C4-O5-C6-C7 176°; O5-C6-C7-N8 -62°; C6-C7-N8-H21 53°,0.012
3,C1-P2-C4-O5 175°; P2-C4-O5-C6 78°; C4-O5-C6-C7 178°; O5-C6-C7-N8 -64°; C6-C7-N8-H21 177°,0.057
4,C1-P2-C4-O5 -51°; P2-C4-O5-C6 -180°; C4-O5-C6-C7 -180°; O5-C6-C7-N8 -180°; C6-C7-N8-H21 59°,0.058
5,C1-P2-C4-O5 75°; P2-C4-O5-C6 78°; C4-O5-C6-C7 -175°; O5-C6-C7-N8 62°; C6-C7-N8-H21 60°,0.062

**CN(C)c1ccc2nc(C=O)[nH]c2c1**

conformer,shape,ΔE (eV)
1,C1-N2-C4-C5 -169°; N8-C9-C10-O11 -180°,0.000
2,C1-N2-C4-C5 168°; N8-C9-C10-O11 0°,0.307

**O/N=C/c1cc(O)[nH]n1**

conformer,shape,ΔE (eV)
1,H10-O1-N2-C3 -180°; N2-C3-C4-C5 0°; C5-C6-O7-H13 1°,0.000
2,H10-O1-N2-C3 180°; N2-C3-C4-C5 -180°; C5-C6-O7-H13 0°,0.179